# Calculated torsional energies (isolated molecules, the rest relaxed at each angle, atoms numbered as in the SMILES, hydrogens last, from a machine-learned potential, ±0.4 kJ/mol)

## C=C[C@@H]1COC(=O)[C@@H]1CC

C1-C2-C3-C4 angle (degrees): relative energy (kJ/mol)
- 0: 4.8
- 30: 5.2
- 60: 10.4
- 90: 11.4
- 120: 19.9
- 150: 22.3
- 180: 14.2
- 210: 3.8
- 240: 0.0
- 270: 6.6
- 300: 13.4
- 330: 11.1

## FCc1ccco1

F1-C2-C3-C4 angle (degrees): relative energy (kJ/mol)
- 0: 6.0
- 30: 7.0
- 60: 5.2
- 90: 0.5
- 120: 1.3
- 150: 9.0
- 180: 18.6
- 210: 9.0
- 240: 1.3
- 270: 0.5
- 300: 5.2
- 330: 7.0

## CC#CCC(=O)SC

C4-C5-S7-C8 angle (degrees): relative energy (kJ/mol)
- 0: 18.3
- 30: 24.4
- 60: 39.1
- 90: 45.7
- 120: 32.0
- 150: 8.6
- 180: 0.0
- 210: 8.6
- 240: 32.0
- 270: 45.7
- 300: 39.1
- 330: 24.4